Effects of one substituent (computed, isolated molecules, 298.15 K, from a machine-learned potential, ±0.02 eV)

**Bond dissociation enthalpy**

{"substituent": "dimethylamino", "molecule": "CN(C)CNC(=O)C[N+](=O)[O-]", "product": "CN(C)C[N]C(=O)C[N+](=O)[O-] + [H]", "bond_dissociation_enthalpy_ev": 4.703}
{"substituent": "tert-butyl", "molecule": "CC(C)(C)CNC(=O)C[N+](=O)[O-]", "product": "CC(C)(C)C[N]C(=O)C[N+](=O)[O-] + [H]", "bond_dissociation_enthalpy_ev": 4.726}
{"substituent": "aminomethyl", "molecule": "NCCNC(=O)C[N+](=O)[O-]", "product": "NCC[N]C(=O)C[N+](=O)[O-] + [H]", "bond_dissociation_enthalpy_ev": 4.736}
{"substituent": "mercapto", "molecule": "O=C(C[N+](=O)[O-])NCS", "product": "O=C(C[N+](=O)[O-])[N]CS + [H]", "bond_dissociation_enthalpy_ev": 4.751}
{"substituent": "isopropyl", "molecule": "CC(C)CNC(=O)C[N+](=O)[O-]", "product": "CC(C)C[N]C(=O)C[N+](=O)[O-] + [H]", "bond_dissociation_enthalpy_ev": 4.752}
{"substituent": "cyclopropyl", "molecule": "O=C(C[N+](=O)[O-])NCC1CC1", "product": "O=C(C[N+](=O)[O-])[N]CC1CC1 + [H]", "bond_dissociation_enthalpy_ev": 4.754}
{"substituent": "formyl", "molecule": "O=CCNC(=O)C[N+](=O)[O-]", "product": "O=CC[N]C(=O)C[N+](=O)[O-] + [H]", "bond_dissociation_enthalpy_ev": 4.764}
{"substituent": "carbamoyl", "molecule": "NC(=O)CNC(=O)C[N+](=O)[O-]", "product": "NC(=O)C[N]C(=O)C[N+](=O)[O-] + [H]", "bond_dissociation_enthalpy_ev": 4.769}
{"substituent": "H", "molecule": "CNC(=O)C[N+](=O)[O-]", "product": "C[N]C(=O)C[N+](=O)[O-] + [H]", "bond_dissociation_enthalpy_ev": 4.773}
{"substituent": "vinyl", "molecule": "C=CCNC(=O)C[N+](=O)[O-]", "product": "C=CC[N]C(=O)C[N+](=O)[O-] + [H]", "bond_dissociation_enthalpy_ev": 4.789}
{"substituent": "methoxy", "molecule": "COCNC(=O)C[N+](=O)[O-]", "product": "COC[N]C(=O)C[N+](=O)[O-] + [H]", "bond_dissociation_enthalpy_ev": 4.789}
{"substituent": "methoxycarbonyl", "molecule": "COC(=O)CNC(=O)C[N+](=O)[O-]", "product": "COC(=O)C[N]C(=O)C[N+](=O)[O-] + [H]", "bond_dissociation_enthalpy_ev": 4.797}
{"substituent": "trifluoromethyl", "molecule": "O=C(C[N+](=O)[O-])NCC(F)(F)F", "product": "O=C(C[N+](=O)[O-])[N]CC(F)(F)F + [H]", "bond_dissociation_enthalpy_ev": 4.799}
{"substituent": "acetyl", "molecule": "CC(=O)CNC(=O)C[N+](=O)[O-]", "product": "CC(=O)C[N]C(=O)C[N+](=O)[O-] + [H]", "bond_dissociation_enthalpy_ev": 4.802}
{"substituent": "hydroxy", "molecule": "O=C(C[N+](=O)[O-])NCO", "product": "O=C(C[N+](=O)[O-])[N]CO + [H]", "bond_dissociation_enthalpy_ev": 4.828}
{"substituent": "carboxymethyl", "molecule": "O=C(O)CCNC(=O)C[N+](=O)[O-]", "product": "O=C(O)CC[N]C(=O)C[N+](=O)[O-] + [H]", "bond_dissociation_enthalpy_ev": 4.834}
{"substituent": "bromo", "molecule": "O=C(C[N+](=O)[O-])NCBr", "product": "O=C(C[N+](=O)[O-])[N]CBr + [H]", "bond_dissociation_enthalpy_ev": 4.865}
{"substituent": "methylsulfonyl", "molecule": "CS(=O)(=O)CNC(=O)C[N+](=O)[O-]", "product": "CS(=O)(=O)C[N]C(=O)C[N+](=O)[O-] + [H]", "bond_dissociation_enthalpy_ev": 4.878}
{"substituent": "acetoxy", "molecule": "CC(=O)OCNC(=O)C[N+](=O)[O-]", "product": "CC(=O)OC[N]C(=O)C[N+](=O)[O-] + [H]", "bond_dissociation_enthalpy_ev": 4.893}
{"substituent": "nitro", "molecule": "O=C(C[N+](=O)[O-])NC[N+](=O)[O-]", "product": "O=C(C[N+](=O)[O-])[N]C[N+](=O)[O-] + [H]", "bond_dissociation_enthalpy_ev": 4.915}

**Deprotonation enthalpy**

{"substituent": "carboxy", "molecule": "O=CC(=O)CCC(=O)C(=O)O", "product": "O=CC(=O)C[CH-]C(=O)C(=O)O", "deprotonation_enthalpy_ev": 14.167}
{"substituent": "carboxymethyl", "molecule": "O=CC(=O)CCC(=O)CC(=O)O", "product": "O=CC(=O)C[CH-]C(=O)CC(=O)O", "deprotonation_enthalpy_ev": 14.246}
{"substituent": "chloro", "molecule": "O=CC(=O)CCC(=O)Cl", "product": "O=CC(=O)C[CH-]C(=O)Cl", "deprotonation_enthalpy_ev": 14.754}
{"substituent": "H", "molecule": "O=CCCC(=O)C=O", "product": "O=C[CH-]CC(=O)C=O", "deprotonation_enthalpy_ev": 15.014}
{"substituent": "allyl", "molecule": "C=CCC(=O)CCC(=O)C=O", "product": "C=CCC(=O)[CH-]CC(=O)C=O", "deprotonation_enthalpy_ev": 15.016}
{"substituent": "methyl", "molecule": "CC(=O)CCC(=O)C=O", "product": "CC(=O)[CH-]CC(=O)C=O", "deprotonation_enthalpy_ev": 15.134}

**Hydrolysis of the C(=O)-O bond with O**

{"substituent": "nitro", "molecule": "NC(CO)C(=O)OC[N+](=O)[O-]", "product": "NC(CO)C(=O)O + O=[N+]([O-])CO", "reaction_enthalpy_ev": -0.012}
{"substituent": "bromo", "molecule": "NC(CO)C(=O)OCBr", "product": "NC(CO)C(=O)O + OCBr", "reaction_enthalpy_ev": 0.013}
{"substituent": "chloro", "molecule": "NC(CO)C(=O)OCCl", "product": "NC(CO)C(=O)O + OCCl", "reaction_enthalpy_ev": 0.015}
{"substituent": "methoxy", "molecule": "COCOC(=O)C(N)CO", "product": "COCO + NC(CO)C(=O)O", "reaction_enthalpy_ev": 0.020}
{"substituent": "formyl", "molecule": "NC(CO)C(=O)OCC=O", "product": "NC(CO)C(=O)O + O=CCO", "reaction_enthalpy_ev": 0.030}
{"substituent": "methylsulfonyl", "molecule": "CS(=O)(=O)COC(=O)C(N)CO", "product": "CS(=O)(=O)CO + NC(CO)C(=O)O", "reaction_enthalpy_ev": 0.034}
{"substituent": "trifluoromethyl", "molecule": "NC(CO)C(=O)OCC(F)(F)F", "product": "NC(CO)C(=O)O + OCC(F)(F)F", "reaction_enthalpy_ev": 0.051}
{"substituent": "carboxy", "molecule": "NC(CO)C(=O)OCC(=O)O", "product": "NC(CO)C(=O)O + O=C(O)CO", "reaction_enthalpy_ev": 0.052}
{"substituent": "cyano", "molecule": "N#CCOC(=O)C(N)CO", "product": "N#CCO + NC(CO)C(=O)O", "reaction_enthalpy_ev": 0.073}
{"substituent": "acetamido", "molecule": "CC(=O)NCOC(=O)C(N)CO", "product": "CC(=O)NCO + NC(CO)C(=O)O", "reaction_enthalpy_ev": 0.104}
{"substituent": "aminomethyl", "molecule": "NCCOC(=O)C(N)CO", "product": "NC(CO)C(=O)O + NCCO", "reaction_enthalpy_ev": 0.106}
{"substituent": "methylthio", "molecule": "CSCOC(=O)C(N)CO", "product": "CSCO + NC(CO)C(=O)O", "reaction_enthalpy_ev": 0.114}
{"substituent": "mercapto", "molecule": "NC(CO)C(=O)OCS", "product": "NC(CO)C(=O)O + OCS", "reaction_enthalpy_ev": 0.132}
{"substituent": "dimethylamino", "molecule": "CN(C)COC(=O)C(N)CO", "product": "CN(C)CO + NC(CO)C(=O)O", "reaction_enthalpy_ev": 0.189}
{"substituent": "cyclopropyl", "molecule": "NC(CO)C(=O)OCC1CC1", "product": "NC(CO)C(=O)O + OCC1CC1", "reaction_enthalpy_ev": 0.193}
{"substituent": "carbamoyl", "molecule": "NC(=O)COC(=O)C(N)CO", "product": "NC(=O)CO + NC(CO)C(=O)O", "reaction_enthalpy_ev": 0.205}
{"substituent": "H", "molecule": "COC(=O)C(N)CO", "product": "CO + NC(CO)C(=O)O", "reaction_enthalpy_ev": 0.209}
{"substituent": "ethyl", "molecule": "CCCOC(=O)C(N)CO", "product": "CCCO + NC(CO)C(=O)O", "reaction_enthalpy_ev": 0.209}
{"substituent": "isopropyl", "molecule": "CC(C)COC(=O)C(N)CO", "product": "CC(C)CO + NC(CO)C(=O)O", "reaction_enthalpy_ev": 0.218}
{"substituent": "tert-butyl", "molecule": "CC(C)(C)COC(=O)C(N)CO", "product": "CC(C)(C)CO + NC(CO)C(=O)O", "reaction_enthalpy_ev": 0.229}